## Electron affinities of radicals, calculated (isolated molecules, 298.15 K, machine-learned potential, ±1.9 kJ/mol)

radical: anion; electron affinity (kJ/mol)
C=C([O])CC(C)(C)C: C=C([O-])CC(C)(C)C; 184